Mushroom cut from diamond, C30H40, heated, 1.5 ps at each temperature, calculated

temperature (K)  bonds left from before heating  pieces  outcome
300              100%                            1       holds its shape
700              100%                            1       holds its shape
1100             100%                            1       holds its shape
1600             100%                            1       holds its shape
2200             100%                            1       bends but holds